**Calculated deprotonation enthalpies (isolated molecules, 298.15 K, ±0.5 kcal/mol)**

C=CC(C(C)C)S(C)=O:

ion formed: atom | deprotonation enthalpy (kcal/mol)
C=C[C-](C(C)C)S(C)=O: C | 365.0
C=CC(C(C)C)S([CH2-])=O: C | 373.0

CC(=O)NCC(C)CCl:

CC(=O)[N-]CC(C)CCl: N | 353.9
[CH2-]C(=O)NCC(C)CCl: C | 371.7